# Conformers, calculated (isolated molecules, atoms numbered as in the SMILES, hydrogens last, machine-learned potential, ±0.1 kcal/mol)

## CO[C@](O)(S)COC(C)=O

conformer: shape | energy above the lowest (kcal/mol)
- 1: C1-O2-C3-O4 49°; O2-C3-O4-H14 94°; O2-C3-S5-H15 -46°; O2-C3-C6-O7 -44°; C3-C6-O7-C8 -75°; hydrogen bond O4-H···O10 1.79 Å | 0.00
- 2: C1-O2-C3-O4 49°; O2-C3-O4-H14 100°; O2-C3-S5-H15 -49°; O2-C3-C6-O7 178°; C3-C6-O7-C8 86°; hydrogen bond O4-H···O10 1.90 Å | 0.47
- 3: C1-O2-C3-O4 51°; O2-C3-O4-H14 85°; O2-C3-S5-H15 128°; O2-C3-C6-O7 -39°; C3-C6-O7-C8 -71°; hydrogen bond O4-H···O10 1.79 Å | 0.72
- 4: C1-O2-C3-O4 55°; O2-C3-O4-H14 88°; O2-C3-S5-H15 118°; O2-C3-C6-O7 -176°; C3-C6-O7-C8 86°; hydrogen bond O4-H···O10 1.96 Å | 1.36
- 5: C1-O2-C3-O4 50°; O2-C3-O4-H14 74°; O2-C3-S5-H15 160°; O2-C3-C6-O7 -71°; C3-C6-O7-C8 178° | 2.39

## CO[C@](O)(S)Cc1ccc(Cl)cc1

- 1: C1-O2-C3-O4 49°; O2-C3-O4-H17 74°; O2-C3-S5-H18 -54°; O2-C3-C6-C7 -68°; C3-C6-C7-C8 -96° | 0.00
- 2: C1-O2-C3-O4 54°; O2-C3-O4-H17 -77°; O2-C3-S5-H18 -44°; O2-C3-C6-C7 62°; C3-C6-C7-C8 -78° | 0.56
- 3: C1-O2-C3-O4 -62°; O2-C3-O4-H17 -67°; O2-C3-S5-H18 179°; O2-C3-C6-C7 169°; C3-C6-C7-C8 -103° | 0.74
- 4: C1-O2-C3-O4 57°; O2-C3-O4-H17 65°; O2-C3-S5-H18 97°; O2-C3-C6-C7 -66°; C3-C6-C7-C8 -96° | 0.75
- 5: C1-O2-C3-O4 46°; O2-C3-O4-H17 -81°; O2-C3-S5-H18 174°; O2-C3-C6-C7 -64°; C3-C6-C7-C8 -86° | 1.39

## CO[C@](O)(S)Cc1ccco1

- 1: C1-O2-C3-O4 51°; O2-C3-O4-H15 161°; O2-C3-S5-H16 -66°; O2-C3-C6-C7 177°; C3-C6-C7-C8 -124° | 0.00
- 2: C1-O2-C3-O4 58°; O2-C3-O4-H15 169°; O2-C3-S5-H16 79°; O2-C3-C6-C7 177°; C3-C6-C7-C8 -123° | 0.51
- 3: C1-O2-C3-O4 56°; O2-C3-O4-H15 74°; O2-C3-S5-H16 110°; O2-C3-C6-C7 -57°; C3-C6-C7-C8 115° | 0.57
- 4: C1-O2-C3-O4 -61°; O2-C3-O4-H15 -60°; O2-C3-S5-H16 -41°; O2-C3-C6-C7 56°; C3-C6-C7-C8 95° | 1.33
- 5: C1-O2-C3-O4 -173°; O2-C3-O4-H15 -64°; O2-C3-S5-H16 -177°; O2-C3-C6-C7 178°; C3-C6-C7-C8 61° | 2.03